Calculated positions (Å), relaxed molecules. Atoms in the order of the SMILES, hydrogens last

OC[C@@H](CCCl)c1ccc(C(F)(F)F)cc1

Bonds of each atom but hydrogen, with their lengths:
O1: C2 1.42, H17 0.96
C2: O1 1.42, C3 1.53, H18 1.09, H19 1.09
C3: C2 1.53, C4 1.53, C7 1.51, H20 1.09
C4: C3 1.53, C5 1.51, H21 1.09, H22 1.08
C5: C4 1.51, Cl6 1.79, H23 1.08, H24 1.09
Cl6: C5 1.79
C7: C3 1.51, C8 1.39, C16 1.41
C8: C7 1.39, C9 1.39, H25 1.09
C9: C8 1.39, C10 1.39, H26 1.08
C10: C9 1.39, C11 1.50, C15 1.39
C11: C10 1.50, F12 1.34, F13 1.34, F14 1.34
F12: C11 1.34
F13: C11 1.34
F14: C11 1.34
C15: C10 1.39, C16 1.39, H27 1.07
C16: C7 1.41, C15 1.39, H28 1.08

28
OC[C@@H](CCCl)c1ccc(C(F)(F)F)cc1
O -1.75 -2.55 0.32
C -0.38 -2.65 0.67
C 0.52 -1.68 -0.10
C 0.47 -1.98 -1.60
C 1.38 -1.10 -2.43
Cl 3.10 -1.33 -1.98
C 0.18 -0.25 0.23
C 0.99 0.48 1.10
C 0.68 1.79 1.45
C -0.46 2.39 0.93
C -0.83 3.78 1.34
F -1.47 4.44 0.36
F 0.24 4.51 1.67
F -1.65 3.78 2.40
C -1.28 1.69 0.05
C -0.96 0.38 -0.30
H -2.10 -1.75 0.72
H -0.09 -3.67 0.42
H -0.24 -2.51 1.74
H 1.54 -1.87 0.24
H -0.55 -1.85 -1.97
H 0.73 -3.02 -1.76
H 1.31 -1.33 -3.48
H 1.17 -0.04 -2.28
H 1.88 0.01 1.51
H 1.32 2.34 2.12
H -2.15 2.16 -0.37
H -1.59 -0.15 -1.00

C=C/C=C\C(=O)Cc1ccc(C)cc1

Bonds of each atom but hydrogen, with their lengths:
C1: C2 1.34, H15 1.08, H16 1.08
C2: C1 1.34, C3 1.45, H17 1.08
C3: C2 1.45, C4 1.34, H18 1.08
C4: C3 1.34, C5 1.48, H19 1.09
C5: C4 1.48, O6 1.21, C7 1.52
O6: C5 1.21
C7: C5 1.52, C8 1.51, H20 1.09, H21 1.08
C8: C7 1.51, C9 1.39, C14 1.39
C9: C8 1.39, C10 1.39, H22 1.08
C10: C9 1.39, C11 1.39, H23 1.09
C11: C10 1.39, C12 1.51, C13 1.39
C12: C11 1.51, H24 1.09, H25 1.09, H26 1.09
C13: C11 1.39, C14 1.39, H27 1.08
C14: C8 1.39, C13 1.39, H28 1.09

28
C=C/C=C\C(=O)Cc1ccc(C)cc1
C -1.47 4.54 -2.35
C -1.29 3.21 -2.27
C -0.07 2.66 -1.71
C 0.24 1.36 -1.56
C -0.60 0.20 -1.94
O -1.73 0.30 -2.36
C 0.05 -1.16 -1.73
C 0.26 -1.43 -0.26
C -0.83 -1.48 0.60
C -0.65 -1.70 1.96
C 0.62 -1.87 2.50
C 0.80 -2.14 3.97
C 1.71 -1.81 1.64
C 1.53 -1.59 0.28
H -0.72 5.23 -1.99
H -2.38 4.96 -2.76
H -2.05 2.52 -2.62
H 0.66 3.39 -1.39
H 1.20 1.11 -1.12
H 1.01 -1.19 -2.25
H -0.61 -1.90 -2.17
H -1.83 -1.35 0.21
H -1.52 -1.74 2.61
H 0.15 -1.51 4.57
H 0.57 -3.18 4.21
H 1.83 -1.95 4.28
H 2.71 -1.93 2.03
H 2.40 -1.54 -0.38